Tautomers, calculated (gas phase, 298.15 K, ±0.4 kcal/mol)

| tautomer A | tautomer B | ΔH (A to B) (kcal/mol) | ΔG (A to B) (kcal/mol) | B at equilibrium (%) |
| --- | --- | --- | --- | --- |
| O=CCOC(=O)CO | OC=COC(O)=CO | 33.5 | 33.3 | <1 |
| O=CCOC(=O)CO | O=C(CO)OC=CO | 6.8 | 6.6 | <1 |
| O=CCOC(=O)CO | O=CC(O)OC=CO | 23.0 | 23.7 | <1 |
| O=CCOC(=O)CO | O=CCOC(O)C=O | 17.8 | 18.0 | <1 |